Conformers of O=C1CCC[C@@H]1S, computed (isolated molecules, atoms numbered as in the SMILES, hydrogens last, from a machine-learned potential, ±0.004 eV):

| conformer | shape | ΔE (eV) |
| --- | --- | --- |
| 1 | C5-C6-S7-H15 -164° | 0.000 |
| 2 | C5-C6-S7-H15 55° | 0.086 |
| 3 | C5-C6-S7-H15 -60° | 0.091 |